Molecules relaxed and distorted, computed positions (Å). Atoms in the order of the SMILES, hydrogens last

C=C[C@@H](CC(=O)O)N/C=C\Cl

Relaxed:
21
positions
C 1.959 0.543 -0.621
C 1.453 -0.620 -0.222
C -0.021 -0.929 -0.110
C -0.385 -1.280 1.333
C -0.190 -0.135 2.291
O -0.312 1.034 2.028
O 0.117 -0.566 3.529
N -0.904 0.102 -0.611
C -0.974 0.294 -1.973
C -1.286 1.438 -2.591
Cl -1.556 2.890 -1.690
H 3.028 0.696 -0.667
H 1.324 1.368 -0.912
H 2.120 -1.429 0.061
H -0.219 -1.829 -0.701
H 0.199 -2.130 1.680
H -1.440 -1.558 1.382
H 0.183 0.224 4.082
H -0.897 0.947 -0.056
H -0.800 -0.584 -2.581
H -1.401 1.527 -3.655

8.6 kcal/mol higher:
21
positions
C 1.963 0.530 -0.609
C 1.437 -0.647 -0.201
C -0.044 -0.911 -0.105
C -0.368 -1.267 1.353
C -0.167 -0.166 2.309
O -0.283 1.061 2.043
O 0.193 -0.579 3.547
N -0.937 0.095 -0.610
C -0.978 0.309 -1.970
C -1.267 1.426 -2.575
Cl -1.549 2.868 -1.663
H 3.019 0.687 -0.640
H 1.348 1.361 -0.942
H 2.120 -1.436 0.076
H -0.202 -1.802 -0.691
H 0.178 -2.118 1.689
H -1.446 -1.546 1.377
H 0.179 0.205 4.053
H -0.892 0.922 -0.092
H -0.777 -0.567 -2.564
H -1.429 1.530 -3.684

C=C/C=C(\C)C(=O)C=C

Relaxed:
19
positions
C 1.284 -2.029 -2.351
C 0.926 -1.837 -1.074
C 0.335 -0.594 -0.618
C -0.038 -0.294 0.645
C 0.106 -1.211 1.820
C -0.569 1.055 0.978
O -0.672 1.383 2.149
C -0.975 1.996 -0.105
C -1.228 3.275 0.177
H 1.141 -1.254 -3.092
H 1.725 -2.958 -2.679
H 1.085 -2.631 -0.357
H 0.215 0.156 -1.389
H 0.421 -2.208 1.529
H -0.838 -1.283 2.357
H 0.830 -0.803 2.524
H -1.082 1.630 -1.114
H -1.536 3.969 -0.591
H -1.128 3.636 1.191

100.3 kcal/mol higher:
19
positions
C 1.256 -2.033 -2.381
C 0.885 -1.810 -1.106
C 0.452 -0.499 -0.552
C 0.033 -0.126 0.572
C 0.012 -1.231 2.001
C -0.606 1.071 0.904
O -0.750 1.487 2.092
C -0.894 2.090 -0.191
C -1.156 3.288 0.203
H 1.147 -1.235 -3.063
H 1.728 -2.922 -2.807
H 1.139 -2.651 -0.422
H 0.105 0.243 -1.384
H 0.380 -2.405 1.595
H -0.825 -1.335 2.354
H 0.705 -0.777 2.464
H -1.078 1.681 -1.074
H -1.504 3.864 -0.763
H -1.128 3.658 1.275

C=C[C@@H](O)S/C=C\C#CC

8.5 kcal/mol higher:
20
positions
C -3.519 -1.227 -0.485
C -2.345 -1.703 -0.314
C -1.164 -1.704 -1.158
O -1.562 -1.118 -2.371
S 0.274 -0.855 -0.409
C -0.442 0.708 -0.121
C 0.232 1.729 0.437
C 1.588 1.632 0.851
C 2.743 1.532 1.198
C 4.134 1.406 1.616
H -3.716 -0.739 -1.428
H -4.318 -1.287 0.239
H -2.127 -2.244 0.724
H -0.777 -2.717 -1.311
H -0.771 -0.973 -2.895
H -1.473 0.820 -0.425
H -0.280 2.670 0.578
H 4.573 0.497 1.212
H 4.721 2.253 1.265
H 4.208 1.367 2.701

Relaxed:
20
positions
C -3.519 -1.227 -0.485
C -2.325 -1.751 -0.220
C -1.164 -1.704 -1.158
O -1.562 -1.118 -2.371
S 0.274 -0.855 -0.409
C -0.442 0.708 -0.121
C 0.232 1.729 0.437
C 1.588 1.632 0.851
C 2.743 1.532 1.198
C 4.134 1.406 1.616
H -3.716 -0.739 -1.428
H -4.318 -1.287 0.239
H -2.127 -2.244 0.724
H -0.777 -2.717 -1.311
H -0.771 -0.973 -2.895
H -1.473 0.820 -0.425
H -0.280 2.670 0.578
H 4.573 0.497 1.212
H 4.721 2.253 1.265
H 4.208 1.367 2.701

O=C/C=C\C=O

2.7 kcal/mol higher:
10
positions
O -0.572 -0.024 2.713
C -0.500 -0.225 1.509
C 0.341 0.622 0.667
C 0.533 0.510 -0.682
C -0.114 -0.556 -1.512
O 0.052 -0.584 -2.737
H -1.068 -1.025 1.041
H 0.891 1.394 1.207
H 1.187 1.143 -1.200
H -0.842 -1.248 -1.012

Relaxed:
10
positions
O -0.559 -0.025 2.712
C -0.483 -0.214 1.518
C 0.374 0.622 0.657
C 0.527 0.479 -0.670
C -0.135 -0.538 -1.509
O 0.064 -0.603 -2.702
H -1.058 -1.023 1.047
H 0.908 1.401 1.185
H 1.184 1.144 -1.217
H -0.821 -1.245 -1.022